Bonds broken and formed, calculated (isolated molecules, 298.15 K, bond dissociation enthalpies in kJ/mol, machine-learned potential, ±2 kJ/mol)

C=CC(SC=Cc1cccs1)C(=C)C + CCl (chloromethane) → C (methane) + C=CC(SC=Cc1cc(Cl)cs1)C(=C)C: ΔH -14 kJ/mol
  broken: H-C in C=CC(SC=Cc1cccs1)C(=C)C 483, C-Cl in CCl (chloromethane) 350
  formed: H-C in C (methane) 438, C-Cl in C=CC(SC=Cc1cc(Cl)cs1)C(=C)C 409

FCC1CSCS1 + ClCl (chlorine) → Cl (hydrogen chloride) + FCC1(Cl)CSCS1: ΔH -114 kJ/mol
  broken: H-C in FCC1CSCS1 389, Cl-Cl in ClCl (chlorine) 242
  formed: H-Cl in Cl (hydrogen chloride) 431, C-Cl in FCC1(Cl)CSCS1 314